Effects of one substituent (calculated, gas phase, 298.15 K, ±2 kJ/mol)

**Bond dissociation enthalpy**

| substituent | molecule | product | bond dissociation enthalpy (kJ/mol) |
| --- | --- | --- | --- |
| tert-butyl | CC(=O)Nc1cccc(NCC(C)(C)C)c1 | CC(=O)Nc1c[c]ccc1 + CC(C)(C)C[NH] | 419.8 |
| amino | CC(=O)Nc1cccc(NCN)c1 | CC(=O)Nc1c[c]ccc1 + [NH]CN | 423.4 |
| methyl | CCNc1cccc(NC(C)=O)c1 | CC[NH] + CC(=O)Nc1c[c]ccc1 | 423.5 |
| trifluoromethyl | CC(=O)Nc1cccc(NCC(F)(F)F)c1 | CC(=O)Nc1c[c]ccc1 + [NH]CC(F)(F)F | 425.3 |
| methylsulfonyl | CC(=O)Nc1cccc(NCS(C)(=O)=O)c1 | CC(=O)Nc1c[c]ccc1 + CS(=O)(=O)C[NH] | 426.4 |
| phenyl | CC(=O)Nc1cccc(NCc2ccccc2)c1 | CC(=O)Nc1c[c]ccc1 + [NH]Cc1ccccc1 | 426.6 |
| nitro | CC(=O)Nc1cccc(NC[N+](=O)[O-])c1 | CC(=O)Nc1c[c]ccc1 + [NH]C[N+](=O)[O-] | 429.1 |
| chloro | CC(=O)Nc1cccc(NCCl)c1 | CC(=O)Nc1c[c]ccc1 + [NH]CCl | 433.2 |

| substituent | molecule | product | bond dissociation enthalpy (kJ/mol) |
| --- | --- | --- | --- |
| H | BCCF | [BH]CCF + [H] | 435.9 |
| aminomethyl | NCBCCF | NC[B]CCF + [H] | 436.0 |
| methylsulfonyl | CS(=O)(=O)BCCF | CS(=O)(=O)[B]CCF + [H] | 436.8 |
| 4-aminophenyl | Nc1ccc(BCCF)cc1 | Nc1ccc([B]CCF)cc1 + [H] | 436.8 |
| 4-methoxyphenyl | COc1ccc(BCCF)cc1 | COc1ccc([B]CCF)cc1 + [H] | 437.2 |
| fluoro | FBCCF | F[B]CCF + [H] | 440.0 |
| acetamido | CC(=O)NBCCF | CC(=O)N[B]CCF + [H] | 442.6 |

**Deprotonation enthalpy**

| substituent | molecule | product | deprotonation enthalpy (kJ/mol) |
| --- | --- | --- | --- |
| cyano | N#CCC(O)CO | N#CCC([O-])CO | 1462.9 |
| 4-fluorophenyl | OCC(O)Cc1ccc(F)cc1 | [O-]C(CO)Cc1ccc(F)cc1 | 1487.1 |
| 2-thienyl | OCC(O)Cc1cccs1 | [O-]C(CO)Cc1cccs1 | 1489.7 |
| acetamido | CC(=O)NCC(O)CO | CC(=O)NCC([O-])CO | 1499.0 |
| carboxymethyl | O=C(O)CCC(O)CO | O=C(O)CCC([O-])CO | 1504.4 |
| 2-furyl | OCC(O)Cc1ccco1 | [O-]C(CO)Cc1ccco1 | 1505.5 |
| propynyl | CC#CCC(O)CO | CC#CCC([O-])CO | 1508.8 |
| 4-methoxyphenyl | COc1ccc(CC(O)CO)cc1 | COc1ccc(CC([O-])CO)cc1 | 1509.6 |